A distorted molecule, calculated positions (Å) and forces (eV/Å, ±0.009). Atoms in the order of the SMILES, hydrogens last

**C=C[C@H](OC#N)OC(C)=O**

Energy above the relaxed shape: 0.363 eV

atom x y z Fx Fy Fz
C1 2.172 1.748 0.835 2.381 0.962 1.295
C2 1.275 0.823 1.110 -0.586 1.326 -2.244
C3 0.064 0.773 0.269 -0.493 -0.716 -0.083
O4 -1.127 1.087 1.024 -0.380 0.095 0.594
C5 -1.296 0.326 2.069 0.169 0.584 -1.031
N6 -1.458 -0.369 2.975 -0.122 -0.348 0.606
O7 -0.095 -0.518 -0.232 -0.170 -0.775 -0.600
C8 -0.863 -0.655 -1.396 0.914 0.448 0.867
C9 -0.948 -2.061 -1.804 -2.152 -1.905 -0.310
O10 -1.334 0.280 -1.957 -0.308 0.589 -0.257
H11 3.106 1.796 1.467 -1.071 -0.104 -0.870
H12 2.105 2.546 0.092 -0.383 -0.474 0.150
H13 1.421 0.056 1.775 0.312 -1.517 1.702
H14 0.069 1.464 -0.549 -0.108 0.613 -0.171
H15 -1.399 -2.667 -0.954 0.446 0.800 -0.975
H16 0.017 -2.523 -1.975 0.187 0.205 -0.191
H17 -1.647 -2.162 -2.719 1.364 0.217 1.519